# Geometry (computed, isolated molecules, Å, at the energy minimum)

23
C6H12BClO3
O -0.06 2.85 1.80
H 1.19 -1.06 -1.88
H -1.68 -1.78 -1.15
H -2.26 0.55 -1.25
H 0.14 -2.10 0.78
H -1.70 -0.60 0.92
H 0.38 3.71 1.83
O 1.23 -0.35 0.57
C -1.25 0.27 -0.95
C -0.94 -1.09 -1.56
H 0.09 0.03 2.24
H -1.12 -1.03 -2.63
C 0.90 -1.66 0.13
Cl -0.21 1.56 -1.66
H -1.76 1.15 0.95
O 2.04 2.17 0.97
H 0.49 -2.67 -1.71
C 0.46 -1.65 -1.32
C -1.19 0.30 0.57
H 1.81 -2.25 0.23
C 0.20 0.40 1.21
H 2.45 1.38 0.60
B 0.76 1.89 1.30

Structure: OB(O)[C@H]1C[C@@H](Cl)CCCO1

22
C6H10BF3O2
C 0.15 0.09 -0.71
C -0.61 1.62 1.14
F -2.54 -0.69 -0.11
C -1.41 -1.48 0.19
H -0.86 -1.45 -1.91
B 1.59 0.37 -1.30
F -0.63 1.86 2.47
H -0.04 -1.61 1.81
H -0.54 0.80 -1.18
O 2.23 -0.62 -1.98
H 1.05 0.38 1.30
C 0.07 0.32 0.83
H -1.43 -0.60 2.17
F 0.09 2.66 0.57
O 2.23 1.57 -1.14
H 3.10 -0.33 -2.28
H 1.71 2.20 -0.64
C -0.73 -0.88 1.39
C -0.41 -1.32 -0.93
H -1.64 1.68 0.77
H 0.38 -2.07 -0.81
H -1.77 -2.50 0.34

Structure: OB(O)[C@H]1C[C@H](F)C[C@@H]1C(F)F